Geometry and vibrations (computed, isolated molecules, Å, at the energy minimum)

CCc1cc(N(C)C)c(C(F)(F)F)o1, C9H12F3NO

26
CCc1cc(N(C)C)c(C(F)(F)F)o1 C9H12F3NO
C 0.51 0.95 0.39
H 2.09 -0.16 2.43
H 1.00 -1.51 2.81
C -0.66 -0.76 -0.41
N 1.51 -1.30 0.76
H 2.17 -3.26 0.65
F 1.19 2.29 2.22
H 2.70 -1.81 2.39
H -1.00 -1.74 -0.69
F 1.38 3.11 0.25
O -0.62 1.46 -0.18
H 0.42 -3.12 0.87
F 2.71 1.53 0.90
H -1.75 1.18 -3.30
C 1.44 1.97 0.94
C -2.60 0.72 -1.36
C 1.84 -1.18 2.17
H -3.28 1.19 -0.64
C 1.29 -2.68 0.37
C -2.40 1.64 -2.56
C 0.54 -0.41 0.30
H -3.35 1.86 -3.04
C -1.32 0.41 -0.67
H 1.17 -2.75 -0.70
H -1.95 2.58 -2.25
H -3.05 -0.22 -1.66

Harmonic vibrations (cm^-1): 27, 45, 76, 86, 130, 141, 166, 172, 205, 235, 276, 305, 329, 334, 345, 397, 410, 462, 532, 560, 594, 624, 684, 716, 718, 768, 792, 811, 958, 963, 1016, 1060, 1081, 1084, 1100, 1124, 1153, 1160, 1179, 1192, 1216, 1244, 1273, 1297, 1332, 1357, 1367, 1418, 1450, 1467, 1485, 1489, 1498, 1506, 1506, 1512, 1514, 1529, 1611, 1675, 2967, 2981, 3047, 3049, 3092, 3098, 3101, 3127, 3135, 3138, 3179, 3268
Zero-point energy: 5.575 eV
Entropy at 298.15 K (vibrations below 60 cm^-1 counted as 60): 497.8 J/(mol K)
Rotational constants (GHz): 0.812, 0.584, 0.377

CCc1cc(N)c(O)o1, C6H9NO2

18
CCc1cc(N)c(O)o1 C6H9NO2
C 0.04 0.12 1.66
H 1.89 -0.50 -0.96
C -1.96 0.49 -2.01
H 0.36 0.55 3.42
H -1.38 1.38 -2.24
C -1.05 -0.68 -1.64
H -1.66 -1.57 -1.45
O -0.42 0.41 2.88
C 1.29 0.01 1.17
C 1.12 -0.33 -0.22
O -0.90 -0.12 0.72
H -2.57 0.24 -2.88
H 3.01 0.97 1.65
H 3.02 -0.62 2.03
C -0.21 -0.39 -0.45
H -0.38 -0.91 -2.46
N 2.44 0.21 1.98
H -2.63 0.73 -1.19

Harmonic vibrations (cm^-1): 60, 115, 196, 225, 246, 256, 280, 310, 389, 464, 525, 585, 659, 671, 695, 786, 809, 823, 839, 952, 993, 1078, 1097, 1136, 1168, 1220, 1226, 1275, 1316, 1360, 1388, 1414, 1483, 1492, 1506, 1515, 1647, 1657, 1733, 3038, 3046, 3092, 3123, 3133, 3251, 3517, 3592, 3778
Zero-point energy: 4.039 eV
Entropy at 298.15 K (vibrations below 60 cm^-1 counted as 60): 388.5 J/(mol K)
Rotational constants (GHz): 3.351, 1.087, 0.870

CCc1coc(S)c1, C6H8OS

16
CCc1coc(S)c1 C6H8OS
C 0.63 1.52 -0.15
H -1.11 -2.02 -0.83
H 3.50 -0.26 2.26
S 2.42 0.16 2.95
C 0.29 -0.25 1.14
H -0.39 -1.19 -2.20
C -1.41 0.13 -0.83
H 0.67 2.32 -0.87
C 1.39 0.42 1.57
H -0.11 -1.15 1.58
C -1.25 -1.21 -1.54
H -1.57 0.92 -1.56
C -0.22 0.47 0.01
O 1.61 1.51 0.79
H -2.30 0.10 -0.19
H -2.14 -1.44 -2.13

Harmonic vibrations (cm^-1): 60, 109, 165, 186, 226, 274, 362, 413, 468, 619, 639, 681, 782, 796, 839, 937, 959, 965, 1010, 1075, 1100, 1110, 1156, 1212, 1276, 1294, 1369, 1410, 1418, 1494, 1506, 1512, 1533, 1647, 2676, 3040, 3042, 3082, 3119, 3123, 3259, 3275
Zero-point energy: 3.423 eV
Entropy at 298.15 K (vibrations below 60 cm^-1 counted as 60): 380.1 J/(mol K)
Rotational constants (GHz): 4.577, 0.899, 0.790

CCc1oc([N+](=O)[O-])cc1C, C7H9NO3

20
CCc1oc([N+](=O)[O-])cc1C C7H9NO3
C 0.33 -0.11 0.27
O 1.80 0.57 -3.34
H 0.42 -0.11 2.37
O 0.04 -0.45 -4.12
H 1.45 2.16 2.61
C -0.86 -0.87 -1.46
C 0.25 -0.24 -1.88
H 1.51 2.32 0.85
H -0.05 2.26 1.68
H -1.86 -2.43 0.86
C -0.82 -0.79 -0.03
H 1.98 -0.04 1.58
H -1.61 -1.34 -2.08
O 1.00 0.24 -0.87
H -2.82 -0.96 0.70
H -1.59 -1.07 1.95
C 0.97 1.87 1.68
C -1.83 -1.34 0.92
C 0.96 0.34 1.54
N 0.74 -0.02 -3.21

Harmonic vibrations (cm^-1): 42, 68, 95, 108, 158, 183, 214, 271, 278, 362, 407, 435, 562, 602, 619, 682, 737, 757, 792, 836, 863, 982, 988, 1001, 1060, 1068, 1096, 1134, 1174, 1238, 1296, 1314, 1357, 1404, 1415, 1423, 1458, 1486, 1495, 1506, 1507, 1516, 1570, 1599, 1670, 3047, 3048, 3054, 3103, 3112, 3128, 3135, 3137, 3279
Zero-point energy: 4.269 eV
Entropy at 298.15 K (vibrations below 60 cm^-1 counted as 60): 433.1 J/(mol K)
Rotational constants (GHz): 1.842, 0.775, 0.569

CN(C)c1cc(F)c(O)o1, C6H8FNO2

18
CN(C)c1cc(F)c(O)o1 C6H8FNO2
N -1.05 -0.61 -0.21
C 2.15 0.17 0.91
O 2.98 0.09 1.97
H 3.32 -0.81 2.04
H 0.70 1.09 -1.90
H -1.12 -0.48 -2.28
H -1.95 0.86 -1.45
C 0.21 -0.06 -0.10
H -1.34 -0.83 1.85
C -1.89 -0.49 0.98
C 0.97 0.69 -0.94
F 3.29 1.47 -0.74
H -2.21 0.55 1.15
C 2.23 0.81 -0.27
C -1.73 -0.21 -1.42
O 0.90 -0.37 1.04
H -2.77 -1.11 0.85
H -2.67 -0.76 -1.49

Harmonic vibrations (cm^-1): 62, 122, 181, 206, 209, 244, 261, 279, 295, 362, 400, 403, 565, 609, 622, 671, 689, 737, 812, 931, 1016, 1083, 1125, 1136, 1160, 1183, 1235, 1268, 1283, 1300, 1393, 1446, 1460, 1472, 1497, 1506, 1510, 1523, 1656, 1771, 2978, 2988, 3095, 3106, 3141, 3162, 3288, 3806
Zero-point energy: 3.797 eV
Entropy at 298.15 K (vibrations below 60 cm^-1 counted as 60): 406.3 J/(mol K)
Rotational constants (GHz): 2.631, 0.893, 0.686

CN(C)c1coc(C(C)(C)C)c1, C10H17NO

29
CN(C)c1coc(C(C)(C)C)c1 C10H17NO
C 0.09 -0.38 0.62
O -0.22 0.19 -1.51
H 2.67 0.84 1.19
C -2.01 -2.02 2.03
H -3.35 -2.36 -0.35
H 1.40 1.96 1.71
H 0.19 2.80 -1.74
H -2.86 -1.32 2.00
C 1.44 1.60 -0.43
C -0.90 -1.26 0.05
C 0.46 0.47 -0.37
H 1.42 3.72 -0.86
C 0.71 2.89 -0.78
H -2.05 -3.36 -1.03
C 2.49 1.30 -1.51
H -2.87 -3.88 0.44
H 3.21 2.12 -1.57
H -0.03 3.14 -0.02
H -1.66 -1.21 -2.06
H -2.34 -2.94 2.52
H 3.03 0.38 -1.28
N -1.51 -2.33 0.71
H -1.22 -1.58 2.64
H 2.84 2.57 0.88
C -2.50 -3.01 -0.10
C 2.13 1.75 0.92
H 2.02 1.18 -2.49
C -1.06 -0.86 -1.24
H 0.47 -0.39 1.62

Harmonic vibrations (cm^-1): 39, 61, 112, 134, 175, 226, 233, 238, 266, 277, 288, 288, 328, 340, 388, 397, 447, 453, 528, 572, 639, 656, 709, 714, 803, 841, 935, 949, 956, 960, 966, 1016, 1050, 1055, 1078, 1118, 1125, 1148, 1182, 1212, 1235, 1248, 1257, 1278, 1316, 1366, 1397, 1400, 1427, 1431, 1445, 1473, 1484, 1494, 1494, 1496, 1502, 1508, 1509, 1509, 1520, 1526, 1598, 1664, 2958, 2971, 3031, 3032, 3036, 3083, 3092, 3107, 3109, 3113, 3114, 3122, 3125, 3130, 3142, 3266, 3294
Zero-point energy: 6.956 eV
Entropy at 298.15 K (vibrations below 60 cm^-1 counted as 60): 467.2 J/(mol K)
Rotational constants (GHz): 2.126, 0.502, 0.452